**Computed conformers (gas phase, atoms numbered as in the SMILES, hydrogens last, machine-learned potential, ±0.4 kJ/mol)**

**C[C@H](C#N)CCF**

| conformer | shape | ΔE (kJ/mol) |
| --- | --- | --- |
| 1 | C1-C2-C5-C6 -175°; C2-C5-C6-F7 62° | 0.00 |
| 2 | C1-C2-C5-C6 -62°; C2-C5-C6-F7 -56° | 4.10 |
| 3 | C1-C2-C5-C6 63°; C2-C5-C6-F7 -73° | 5.49 |
| 4 | C1-C2-C5-C6 -177°; C2-C5-C6-F7 178° | 5.55 |
| 5 | C1-C2-C5-C6 -68°; C2-C5-C6-F7 72° | 7.66 |

**C[C@H](C#N)CCS**

| conformer | shape | ΔE (kJ/mol) |
| --- | --- | --- |
| 1 | C1-C2-C5-C6 177°; C2-C5-C6-S7 61°; C5-C6-S7-H16 -83° | 0.00 |
| 2 | C1-C2-C5-C6 -177°; C2-C5-C6-S7 63°; C5-C6-S7-H16 67° | 0.21 |
| 3 | C1-C2-C5-C6 -176°; C2-C5-C6-S7 178°; C5-C6-S7-H16 68° | 2.94 |
| 4 | C1-C2-C5-C6 -178°; C2-C5-C6-S7 -179°; C5-C6-S7-H16 -63° | 3.26 |
| 5 | C1-C2-C5-C6 -60°; C2-C5-C6-S7 -57°; C5-C6-S7-H16 -62° | 3.67 |

**C[C@H](C#N)CCS(C)(=O)=O**

| conformer | shape | ΔE (kJ/mol) |
| --- | --- | --- |
| 1 | C1-C2-C5-C6 179°; C2-C5-C6-S7 76°; C5-C6-S7-C8 -180° | 0.00 |
| 2 | C1-C2-C5-C6 179°; C2-C5-C6-S7 174°; C5-C6-S7-C8 178° | 2.96 |
| 3 | C1-C2-C5-C6 -176°; C2-C5-C6-S7 179°; C5-C6-S7-C8 73° | 4.37 |
| 4 | C1-C2-C5-C6 61°; C2-C5-C6-S7 175°; C5-C6-S7-C8 -74° | 6.52 |
| 5 | C1-C2-C5-C6 173°; C2-C5-C6-S7 73°; C5-C6-S7-C8 -131° | 6.73 |